Calculated bond dissociation enthalpies of CCC(Cc1ccccc1)(OC)OC (gas phase, 298.15 K, ±2 kJ/mol):

{"bond": "C-C", "radicals_formed": "CC[C](OC)OC + [CH2]c1ccccc1", "bond_dissociation_enthalpy_kj_per_mol": 316.6}
{"bond": "C-O", "radicals_formed": "CCC([O])(Cc1ccccc1)OC + [CH3]", "bond_dissociation_enthalpy_kj_per_mol": 343.9}
{"bond": "C-C", "radicals_formed": "[CH2]C + CO[C](Cc1ccccc1)OC", "bond_dissociation_enthalpy_kj_per_mol": 364.1}
{"bond": "C-H", "radicals_formed": "CCC([CH]c1ccccc1)(OC)OC + [H]", "bond_dissociation_enthalpy_kj_per_mol": 370.3}
{"bond": "C-O", "radicals_formed": "CC[C](Cc1ccccc1)OC + C[O]", "bond_dissociation_enthalpy_kj_per_mol": 376.5}
{"bond": "C-C", "radicals_formed": "[CH3] + [CH2]C(Cc1ccccc1)(OC)OC", "bond_dissociation_enthalpy_kj_per_mol": 380.1}
{"bond": "C-H", "radicals_formed": "[CH2]OC(CC)(Cc1ccccc1)OC + [H]", "bond_dissociation_enthalpy_kj_per_mol": 404.1}
{"bond": "C-H", "radicals_formed": "C[CH]C(Cc1ccccc1)(OC)OC + [H]", "bond_dissociation_enthalpy_kj_per_mol": 415.6}
{"bond": "C-H", "radicals_formed": "[CH2]CC(Cc1ccccc1)(OC)OC + [H]", "bond_dissociation_enthalpy_kj_per_mol": 422.2}
{"bond": "C-C", "radicals_formed": "[CH2]C(CC)(OC)OC + [c]1ccccc1", "bond_dissociation_enthalpy_kj_per_mol": 433.6}
{"bond": "C-H", "radicals_formed": "CCC(Cc1[c]cccc1)(OC)OC + [H]", "bond_dissociation_enthalpy_kj_per_mol": 469.0}
{"bond": "C-H", "radicals_formed": "CCC(Cc1c[c]ccc1)(OC)OC + [H]", "bond_dissociation_enthalpy_kj_per_mol": 470.2}
{"bond": "C-H", "radicals_formed": "CCC(Cc1cc[c]cc1)(OC)OC + [H]", "bond_dissociation_enthalpy_kj_per_mol": 472.1}